Enthalpies of isomers (computed, gas phase, 298.15 K)

C8H12O2 (±0.5 kcal/mol)

| isomer | ΔH relative to the lowest isomer listed (kcal/mol) |
| --- | --- |
| C#CCC[C@@](O)(C=C)OC | 0.0 |
| C#CC[C@@](O)(OC)C1CC1 | 5.1 |
| C#C[C@@](O)(CCC=C)OC | 5.3 |
| C#C[C@@](O)(CC1CC1)OC | 10.4 |

C4H7BrO2Si (±0.4 kcal/mol)

| isomer | ΔH relative to the lowest isomer listed (kcal/mol) |
| --- | --- |
| O=C1OC[C@@H]([SiH3])[C@H]1Br | 0.0 |
| O=C(C[SiH3])C(=O)CBr | 9.2 |
| O=C(/C=C/Br)OC[SiH3] | 16.3 |

C6H10O4 (±0.2 kcal/mol)

| isomer | ΔH relative to the lowest isomer listed (kcal/mol) |
| --- | --- |
| O=C(O)CC[C@@H](O)[C@@H]1CO1 | 0.0 |
| O=C(O)CC[C@@H](O)[C@H]1CO1 | 0.6 |

C13H18Cl2N4O2 (±0.3 kcal/mol)

| isomer | ΔH relative to the lowest isomer listed (kcal/mol) |
| --- | --- |
| OC[C@@H](/N=N/[C@H]1CCO[C@@H]2CCC[C@H]12)n1nc(Cl)cc1Cl | 0.0 |
| OC[C@@H](/N=N/[C@@H]1CCO[C@@H]2CCC[C@H]12)n1nc(Cl)cc1Cl | 1.0 |
| OC[C@@H](/N=N/[C@H]1CCO[C@H]2CCC[C@H]12)n1nc(Cl)cc1Cl | 1.5 |

C16H17NO2 (±0.3 kcal/mol)

| isomer | ΔH relative to the lowest isomer listed (kcal/mol) |
| --- | --- |
| O=C(O/C=N/[C@@H]1Cc2ccccc21)[C@@H]1CC[C@@H]2C[C@@H]21 | 0.0 |
| O=C(O/C=N\[C@@H]1Cc2ccccc21)[C@@H]1CC[C@@H]2C[C@@H]21 | 0.1 |
| O=C(O/C=N/[C@@H]1Cc2ccccc21)[C@H]1CC[C@@H]2C[C@@H]21 | 0.4 |
| O=C(O/C=N/[C@@H]1Cc2ccccc21)[C@@H]1CC[C@H]2C[C@H]21 | 0.7 |

C4H4ClFO2 (±0.4 kcal/mol)

| isomer | ΔH relative to the lowest isomer listed (kcal/mol) |
| --- | --- |
| O=C1O[C@@H](F)C[C@@H]1Cl | 0.0 |
| O=C1O[C@@H](Cl)C[C@@H]1F | 6.3 |
| O=C(Cl)CC(=O)CF | 12.1 |
| O=C(/C=C/F)OCCl | 19.8 |

C9H12N4O (±0.2 kcal/mol)

| isomer | ΔH relative to the lowest isomer listed (kcal/mol) |
| --- | --- |
| CC(=O)[C@@]12CCN[C@@H]1c1cn[nH]c1N2 | 0.0 |
| CC(=O)[C@@]12CCN[C@H]1c1cn[nH]c1N2 | 21.9 |

C11H18N2O3S2 (±0.8 kcal/mol)

| isomer | ΔH relative to the lowest isomer listed (kcal/mol) |
| --- | --- |
| C[C@@H](c1ncns1)[C@H]1CC[C@@H](OCS(C)(=O)=O)C1 | 0.0 |
| O=S(=O)(N[C@@H]1CCCNC1)c1sccc1CCO | 0.1 |
| C=C(c1scnc1OC)[C@@H](CC(C)C)S(N)(=O)=O | 6.8 |
| COC1(NS(=O)(=O)c2ccsn2)CCCCCC1 | 9.8 |
| CN([C@@H]1CCSC1)[C@H]1COCS[C@@]1(C=O)/C=N/O | 57.5 |